Geometry, computed (isolated molecules, Å, at the energy minimum):

23
C8H12F2O
C -1.386 0.211 -3.502
H -1.432 -0.060 -4.553
C -0.435 0.257 0.024
H -1.222 -0.687 -2.903
H 2.173 -0.676 0.536
F 0.162 -2.063 3.533
H -1.184 2.047 -1.714
C 1.442 -1.122 1.192
H 1.102 0.815 2.211
C 0.814 -0.227 2.221
F -0.515 -0.075 4.141
C 0.006 -0.718 1.047
C -0.222 1.636 -2.043
H 1.371 -0.674 4.272
H 0.495 2.454 -2.106
H -1.397 0.728 0.206
H -0.717 -1.482 1.299
H 1.636 -2.145 1.478
O -0.328 1.135 -3.363
C 0.250 0.604 -1.066
C 0.528 -0.753 3.586
H -2.339 0.661 -3.204
H 1.200 0.131 -1.292

Structure: COC/C=C/[C@H]1C[C@@H]1C(F)F

23
C8H12F2O
H -2.644 -0.459 0.458
H -1.536 -1.124 -1.670
H 0.895 -1.625 1.125
H 0.347 2.951 -0.194
H 2.886 1.302 -2.047
H -0.500 1.576 -0.917
H 2.024 2.844 -1.843
C -0.915 -0.998 -0.796
F -0.188 -2.780 2.334
H -1.834 -2.750 0.239
C -0.088 1.379 1.180
H 1.204 1.462 -2.604
C -0.895 0.351 1.456
H 0.092 -0.654 -0.985
F 0.686 -3.492 0.465
C 1.923 1.754 -1.831
O 1.516 1.295 -0.561
C -1.087 -1.975 0.329
H 0.362 1.913 2.008
H -1.087 0.122 2.499
C 0.133 -2.401 1.063
C 0.268 1.858 -0.190
C -1.565 -0.549 0.481

Structure: COC/C=C\[C@H]1C[C@H]1C(F)F

23
C8H12F2O
C 0.841 1.074 0.062
C 2.267 0.671 0.014
F 2.921 1.067 1.139
H 0.518 -2.235 1.668
O -1.253 -1.252 1.229
H 0.691 1.058 -2.137
H -0.934 -3.261 1.633
C -1.873 -0.294 -0.851
H 1.262 3.070 -0.824
H -0.053 -1.359 -0.448
C -0.550 -2.273 1.904
H 0.290 0.682 0.906
C 0.472 2.437 -0.446
C -1.330 0.825 -1.337
H -1.508 -2.362 -0.489
H -1.979 1.537 -1.835
H -0.320 2.950 0.078
H -2.943 -0.431 -0.940
H -0.690 -2.114 2.969
H 2.802 1.077 -0.845
C -1.111 -1.389 -0.176
F 2.380 -0.690 -0.034
C 0.101 1.213 -1.240

Structure: COC/C=C\[C@H]1C[C@@H]1C(F)F

38
C14H22OSi
H -0.850 2.118 3.479
C 0.716 -1.018 1.528
H 2.548 -0.115 0.718
H 0.631 1.252 3.888
H 1.900 2.985 -3.350
C 1.080 2.289 -3.243
C 1.449 -1.160 -0.820
H 1.102 0.722 0.191
H 2.239 -2.894 0.135
C 0.282 -2.355 0.881
H -0.252 3.416 -4.491
C 1.257 1.154 -2.452
H -2.119 1.802 -4.217
C -0.042 1.510 3.068
H -2.240 -0.394 0.305
Si -0.713 -0.024 2.233
H 0.283 -3.175 1.597
O 0.266 -0.898 -1.580
H -2.726 1.015 1.247
C 0.207 0.249 -2.307
C 1.509 -0.263 0.422
H 1.404 -1.243 2.349
C -1.866 0.475 0.849
H -1.813 -0.219 -2.815
H -2.021 -1.982 3.015
C -1.632 -1.074 3.478
H -0.977 -1.373 4.299
H -2.476 -0.531 3.906
C 1.277 -2.559 -0.259
C -1.172 1.625 -3.727
C -0.125 2.533 -3.883
H 0.946 -3.262 -1.022
C -1.011 0.494 -2.946
H -1.373 1.124 0.124
H 2.203 0.994 -1.959
H 2.321 -1.066 -1.469
H 0.513 2.131 2.363
H -0.724 -2.283 0.464

Structure: C[Si](C)(C)[C@H]1CC[C@@H](Oc2ccccc2)C1